**Tautomeric equilibria, calculated (isolated molecules, 298.15 K, ±0.7 kcal/mol)**

tautomer A: tautomer B, ΔH (A to B) (kcal/mol), ΔG (A to B) (kcal/mol)
CC(C)(C)C(=O)C(O)CCc1ccccc1: CC(C)(C)C(O)C(=O)CCc1ccccc1, 0.4, 0.6
CC(C)(C)C(O)C(O)=CCc1ccccc1: CC(C)(C)C(O)C(=O)CCc1ccccc1, -11.3, -11.1
CC(C)(C)C(O)=C(O)CCc1ccccc1: CC(C)(C)C(O)C(=O)CCc1ccccc1, -14.1, -13.6
O=C(O)Cc1cc(-c2ccccc2)[nH]n1: O=C(O)Cc1cc(-c2ccccc2)n[nH]1, -1.2, -1.4
O=C(O)C=C1C=C(c2ccccc2)NN1: O=C(O)Cc1cc(-c2ccccc2)n[nH]1, -18.2, -18.7
OC(O)=Cc1cc(-c2ccccc2)n[nH]1: O=C(O)Cc1cc(-c2ccccc2)n[nH]1, -20.7, -20.5
OC(O)=Cc1cc(-c2ccccc2)[nH]n1: O=C(O)Cc1cc(-c2ccccc2)n[nH]1, -14.4, -14.8
N#Cc1ccc(CC2=CC(=O)C=CC2)cc1: N#Cc1ccc(Cc2cccc(O)c2)cc1, -15.2, -14.9
N#Cc1ccc(C=C2C=C(O)C=CC2)cc1: N#Cc1ccc(Cc2cccc(O)c2)cc1, -27.9, -27.1
N#Cc1ccc(C=C2CC=CC(=O)C2)cc1: N#Cc1ccc(Cc2cccc(O)c2)cc1, -20.4, -20.1
N#Cc1ccc(CC2=CC(=O)CC=C2)cc1: N#Cc1ccc(Cc2cccc(O)c2)cc1, -16.9, -16.1
COCCC(O)=CC(O)S: COCCC(=O)CC(O)S, -8.9, -8.8
COCC=C(O)CC(O)S: COCCC(=O)CC(O)S, -8.3, -8.2
CC#CNC(O)=NOC(F)(F)F: CC#CNC(=O)NOC(F)(F)F, -7.9, -7.3
CC#CN=C(O)NOC(F)(F)F: CC#CNC(=O)NOC(F)(F)F, -9.9, -10.2
C=C(O)c1cccc(C=CCSC)c1: CSCC=Cc1cccc(C(C)=O)c1, -12.3, -12.6
C#CCC(=O)N=C1C=CCC(=S)C1: C#CCC(=O)Nc1cccc(S)c1, -35.1, -35.2
C#CCC(=O)N=C1CC=CC(=S)C1: C#CCC(=O)Nc1cccc(S)c1, -33.7, -33.8
C#CC=C(O)NC1=CC=CC(=S)C1: C#CCC(=O)Nc1cccc(S)c1, -39.0, -39.2
C#CCC(=O)NC1=CC=CC(=S)C1: C#CCC(=O)Nc1cccc(S)c1, -22.7, -22.6